**Computed conformers of Cc1cccc(NC(=O)CC(C)(C)C)c1 (isolated molecules, atoms numbered as in the SMILES, hydrogens last, ±0.004 eV)**

conformer	shape	ΔE (eV)
1	C5-C6-N7-C8 178°; C6-N7-C8-O9 3°; N7-C8-C10-C11 100°; C8-C10-C11-C12 -60°	0.000
2	C5-C6-N7-C8 9°; C6-N7-C8-O9 -4°; N7-C8-C10-C11 -99°; C8-C10-C11-C12 58°	0.006
3	C5-C6-N7-C8 2°; C6-N7-C8-O9 0°; N7-C8-C10-C11 108°; C8-C10-C11-C12 67°	0.010
4	C5-C6-N7-C8 175°; C6-N7-C8-O9 4°; N7-C8-C10-C11 -155°; C8-C10-C11-C12 -68°	0.039
5	C5-C6-N7-C8 -1°; C6-N7-C8-O9 0°; N7-C8-C10-C11 -180°; C8-C10-C11-C12 180°	0.048